Calculated conformers (gas phase, atoms numbered as in the SMILES, hydrogens last, from a machine-learned potential, ±0.4 kJ/mol):

**N/C=C\C=C/CCO**

| conformer | shape | energy above the lowest (kJ/mol) |
| --- | --- | --- |
| 1 | H9-N1-C2-C3 157°; C2-C3-C4-C5 -175°; C4-C5-C6-C7 -97°; C5-C6-C7-O8 64°; C6-C7-O8-H19 -52° | 0.00 |
| 2 | H9-N1-C2-C3 22°; C2-C3-C4-C5 65°; C4-C5-C6-C7 -129°; C5-C6-C7-O8 64°; C6-C7-O8-H19 45° | 3.95 |
| 3 | H9-N1-C2-C3 22°; C2-C3-C4-C5 -180°; C4-C5-C6-C7 -83°; C5-C6-C7-O8 -58°; C6-C7-O8-H19 64° | 5.90 |
| 4 | H9-N1-C2-C3 -156°; C2-C3-C4-C5 179°; C4-C5-C6-C7 -82°; C5-C6-C7-O8 -59°; C6-C7-O8-H19 63° | 6.01 |
| 5 | H9-N1-C2-C3 -156°; C2-C3-C4-C5 178°; C4-C5-C6-C7 -105°; C5-C6-C7-O8 -177°; C6-C7-O8-H19 -179° | 7.87 |

**C#CCC(C)(C)CO**

| conformer | shape | energy above the lowest (kJ/mol) |
| --- | --- | --- |
| 1 | C2-C3-C4-C5 -171°; C3-C4-C7-O8 -53°; C4-C7-O8-H20 85° | 0.00 |
| 2 | C2-C3-C4-C5 63°; C3-C4-C7-O8 59°; C4-C7-O8-H20 72° | 2.72 |
| 3 | C2-C3-C4-C5 -60°; C3-C4-C7-O8 -59°; C4-C7-O8-H20 -178° | 3.33 |
| 4 | C2-C3-C4-C5 180°; C3-C4-C7-O8 178°; C4-C7-O8-H20 175° | 4.89 |
| 5 | C2-C3-C4-C5 61°; C3-C4-C7-O8 -180°; C4-C7-O8-H20 180° | 6.09 |

**[C-]#[N+]C[S@](C)=O**

| conformer | shape | energy above the lowest (kJ/mol) |
| --- | --- | --- |
| 1 | N2-C3-S4-C5 -65° | 0.00 |
| 2 | N2-C3-S4-C5 52° | 2.87 |
| 3 | N2-C3-S4-C5 -176° | 8.44 |

**COC[C@H]1C[C@H](C(=O)CS(N)(=O)=O)C[C@@H]([N+](=O)[O-])C1**

| conformer | shape | energy above the lowest (kJ/mol) |
| --- | --- | --- |
| 1 | C1-O2-C3-C4 -180°; O2-C3-C4-C5 177°; C5-C6-C7-O8 -125°; C6-C7-C9-S10 151°; C7-C9-S10-N11 65°; C3 on C4 equatorial; C7 on C6 axial; N16 on C15 equatorial | 0.00 |
| 2 | C1-O2-C3-C4 -179°; O2-C3-C4-C5 -61°; C5-C6-C7-O8 -118°; C6-C7-C9-S10 -115°; C7-C9-S10-N11 178°; C3 on C4 equatorial; C7 on C6 axial; N16 on C15 equatorial | 2.28 |
| 3 | C1-O2-C3-C4 -165°; O2-C3-C4-C5 -55°; C5-C6-C7-O8 -69°; C6-C7-C9-S10 176°; C7-C9-S10-N11 56°; C3 on C4 axial; C7 on C6 equatorial; N16 on C15 axial | 3.65 |
| 4 | C1-O2-C3-C4 -177°; O2-C3-C4-C5 -54°; C5-C6-C7-O8 -105°; C6-C7-C9-S10 103°; C7-C9-S10-N11 66° | 10.04 |
| 5 | C1-O2-C3-C4 180°; O2-C3-C4-C5 173°; C5-C6-C7-O8 -19°; C6-C7-C9-S10 129°; C7-C9-S10-N11 69° | 13.07 |

**COC[C@H]1C[C@@H](C(=O)CS(N)(=O)=O)C[C@H]([N+](=O)[O-])C1**

| conformer | shape | energy above the lowest (kJ/mol) |
| --- | --- | --- |
| 1 | C1-O2-C3-C4 177°; O2-C3-C4-C5 58°; C5-C6-C7-O8 100°; C6-C7-C9-S10 -92°; C7-C9-S10-N11 -69°; C3 on C4 equatorial; C7 on C6 equatorial; N16 on C15 axial | 0.00 |
| 2 | C1-O2-C3-C4 180°; O2-C3-C4-C5 60°; C5-C6-C7-O8 47°; C6-C7-C9-S10 83°; C7-C9-S10-N11 67°; C3 on C4 equatorial; C7 on C6 equatorial; N16 on C15 axial | 0.88 |
| 3 | C1-O2-C3-C4 73°; O2-C3-C4-C5 56°; C5-C6-C7-O8 60°; C6-C7-C9-S10 -74°; C7-C9-S10-N11 -177°; C3 on C4 equatorial; C7 on C6 equatorial; N16 on C15 axial | 10.43 |
| 4 | C1-O2-C3-C4 180°; O2-C3-C4-C5 -67°; C5-C6-C7-O8 104°; C6-C7-C9-S10 124°; C7-C9-S10-N11 63°; hydrogen bond N11-H···O8 2.24 Å | 11.72 |

**COC[C@H]1C[C@@H](C(=O)CS(N)(=O)=O)C[C@@H]([N+](=O)[O-])C1**

| conformer | shape | energy above the lowest (kJ/mol) |
| --- | --- | --- |
| 1 | C1-O2-C3-C4 179°; O2-C3-C4-C5 177°; C5-C6-C7-O8 108°; C6-C7-C9-S10 120°; C7-C9-S10-N11 64°; C3 on C4 equatorial; C7 on C6 equatorial; N16 on C15 equatorial; hydrogen bond N11-H···O8 2.29 Å | 0.00 |
| 2 | C1-O2-C3-C4 177°; O2-C3-C4-C5 -62°; C5-C6-C7-O8 -120°; C6-C7-C9-S10 -119°; C7-C9-S10-N11 -65°; C3 on C4 equatorial; C7 on C6 equatorial; N16 on C15 equatorial; hydrogen bond N11-H···O8 2.26 Å | 3.41 |
| 3 | C1-O2-C3-C4 -178°; O2-C3-C4-C5 62°; C5-C6-C7-O8 99°; C6-C7-C9-S10 149°; C7-C9-S10-N11 64°; C3 on C4 equatorial; C7 on C6 equatorial; N16 on C15 equatorial | 5.41 |
| 4 | C1-O2-C3-C4 -179°; O2-C3-C4-C5 -61°; C5-C6-C7-O8 117°; C6-C7-C9-S10 -51°; C7-C9-S10-N11 -169°; C3 on C4 equatorial; C7 on C6 equatorial; N16 on C15 equatorial | 5.48 |
| 5 | C1-O2-C3-C4 180°; O2-C3-C4-C5 -62°; C5-C6-C7-O8 6°; C6-C7-C9-S10 49°; C7-C9-S10-N11 170°; C3 on C4 equatorial; C7 on C6 equatorial; N16 on C15 equatorial | 5.92 |